## Conformers, calculated (gas phase, atoms numbered as in the SMILES, hydrogens last, machine-learned potential, ±0.004 eV)

### C[C@@H](CC(F)(F)F)c1nccn1C(=O)Oc1ccn[nH]1

conformer  shape                                                                                                                                ΔE (eV)
1          C1-C2-C3-C4 -167°; C2-C3-C4-F5 62°; C1-C2-C8-N9 -52°; C11-N12-C13-O14 176°; N12-C13-O15-C16 179°; hydrogen bond N20-H···O14 2.09 Å   0.000
2          C1-C2-C3-C4 -68°; C2-C3-C4-F5 -50°; C1-C2-C8-N9 -24°; C11-N12-C13-O14 -175°; N12-C13-O15-C16 180°; hydrogen bond N20-H···O14 2.09 Å  0.023
3          C1-C2-C3-C4 -66°; C2-C3-C4-F5 -168°; C1-C2-C8-N9 -26°; C11-N12-C13-O14 4°; N12-C13-O15-C16 -180°; hydrogen bond N20-H···O14 2.09 Å   0.032
4          C1-C2-C3-C4 77°; C2-C3-C4-F5 -175°; C1-C2-C8-N9 -18°; C11-N12-C13-O14 178°; N12-C13-O15-C16 180°; hydrogen bond N20-H···O14 2.10 Å   0.053
5          C1-C2-C3-C4 -180°; C2-C3-C4-F5 53°; C1-C2-C8-N9 111°; C11-N12-C13-O14 180°; N12-C13-O15-C16 -180°; hydrogen bond N20-H···O14 2.09 Å  0.068

### CC(C)(C)NC(=O)O

conformer  shape                                                  ΔE (eV)
1          C1-C2-N5-C6 61°; C2-N5-C6-O7 1°; N5-C6-O8-H19 -180°    0.000
2          C1-C2-N5-C6 180°; C2-N5-C6-O7 180°; N5-C6-O8-H19 180°  0.096
3          C1-C2-N5-C6 59°; C2-N5-C6-O7 7°; N5-C6-O8-H19 -12°     0.312

### O=C(NC(=O)c1nnn[nH]1)N[C@@H]1CCC[C@@H]2[C@@H]3CCC[C@@H]3O[C@@H]2C1

conformer  shape                                                                                                                        ΔE (eV)
1          O1-C2-N3-C4 -180°; C2-N3-C4-O5 0°; N3-C4-C6-N7 -1°; O1-C2-N11-C12 1°; C2-N11-C12-C13 68°; hydrogen bond N11-H···O5 1.93 Å    0.000
2          O1-C2-N3-C4 -176°; C2-N3-C4-O5 -2°; N3-C4-C6-N7 1°; O1-C2-N11-C12 5°; C2-N11-C12-C13 -140°; hydrogen bond N11-H···O5 1.94 Å  0.039
3          O1-C2-N3-C4 178°; C2-N3-C4-O5 1°; N3-C4-C6-N7 -1°; O1-C2-N11-C12 -1°; C2-N11-C12-C13 68°; hydrogen bond N11-H···O5 1.93 Å    0.054
4          O1-C2-N3-C4 180°; C2-N3-C4-O5 1°; N3-C4-C6-N7 0°; O1-C2-N11-C12 -2°; C2-N11-C12-C13 77°; hydrogen bond N11-H···O5 1.92 Å     0.088

### O=C(NC(=O)c1nnn[nH]1)N[C@@H]1CCC[C@@H]2[C@@H]3CCC[C@@H]3O[C@H]2C1

conformer  shape                                                                                                                            ΔE (eV)
1          O1-C2-N3-C4 -178°; C2-N3-C4-O5 0°; N3-C4-C6-N7 0°; O1-C2-N11-C12 4°; C2-N11-C12-C13 -143°; hydrogen bond N11-H···O5 1.95 Å       0.000
2          O1-C2-N3-C4 180°; C2-N3-C4-O5 0°; N3-C4-C6-N7 0°; O1-C2-N11-C12 -1°; C2-N11-C12-C13 66°; hydrogen bond N11-H···O5 1.93 Å         0.166
3          O1-C2-N3-C4 -139°; C2-N3-C4-O5 153°; N3-C4-C6-N7 -18°; O1-C2-N11-C12 16°; C2-N11-C12-C13 -160°; hydrogen bond N11-H···N7 1.88 Å  0.195
4          O1-C2-N3-C4 -2°; C2-N3-C4-O5 -3°; N3-C4-C6-N7 0°; O1-C2-N11-C12 -5°; C2-N11-C12-C13 -74°                                         0.347

### O=C(NC(=O)c1nnn[nH]1)N[C@@H]1CCC[C@@H]2[C@@H]3CCC[C@H]3O[C@H]2C1

conformer  shape                                                                                                                        ΔE (eV)
1          O1-C2-N3-C4 -176°; C2-N3-C4-O5 -2°; N3-C4-C6-N7 0°; O1-C2-N11-C12 6°; C2-N11-C12-C13 -145°; hydrogen bond N11-H···O5 1.95 Å  0.000
2          O1-C2-N3-C4 180°; C2-N3-C4-O5 0°; N3-C4-C6-N7 0°; O1-C2-N11-C12 -1°; C2-N11-C12-C13 60°; hydrogen bond N11-H···O5 1.94 Å     0.029
3          O1-C2-N3-C4 -179°; C2-N3-C4-O5 0°; N3-C4-C6-N7 0°; O1-C2-N11-C12 1°; C2-N11-C12-C13 94°; hydrogen bond N11-H···O5 1.91 Å     0.182
4          O1-C2-N3-C4 12°; C2-N3-C4-O5 3°; N3-C4-C6-N7 -1°; O1-C2-N11-C12 -6°; C2-N11-C12-C13 -73°                                     0.326

### O=C(NC(=O)c1nnn[nH]1)N[C@@H]1CCC[C@@H]2[C@H]3CCC[C@@H]3O[C@@H]2C1

conformer  shape                                                                                                                       ΔE (eV)
1          O1-C2-N3-C4 179°; C2-N3-C4-O5 0°; N3-C4-C6-N7 -1°; O1-C2-N11-C12 -1°; C2-N11-C12-C13 -79°; hydrogen bond N11-H···O5 1.95 Å  0.000
2          O1-C2-N3-C4 -179°; C2-N3-C4-O5 0°; N3-C4-C6-N7 0°; O1-C2-N11-C12 2°; C2-N11-C12-C13 -153°; hydrogen bond N11-H···O5 1.94 Å  0.101
3          O1-C2-N3-C4 -179°; C2-N3-C4-O5 0°; N3-C4-C6-N7 0°; O1-C2-N11-C12 2°; C2-N11-C12-C13 -127°; hydrogen bond N11-H···O5 1.93 Å  0.101
4          O1-C2-N3-C4 -178°; C2-N3-C4-O5 -1°; N3-C4-C6-N7 0°; O1-C2-N11-C12 -1°; C2-N11-C12-C13 77°; hydrogen bond N11-H···O5 1.91 Å  0.154
5          O1-C2-N3-C4 -180°; C2-N3-C4-O5 -1°; N3-C4-C6-N7 0°; O1-C2-N11-C12 1°; C2-N11-C12-C13 69°; hydrogen bond N11-H···O5 1.94 Å   0.203